Heats of reaction, computed (gas phase, 298.15 K, machine-learned potential, ±3 kJ/mol)

reaction                                                                            type                                                          ΔH (kJ/mol)
CC(C)C(Br)C(Br)C=CC=Cc1ccccc1 ⇌ CC(C)C=CC=CC=Cc1ccccc1 + BrBr (bromine)             reverse of the addition of bromine to the C=C bond            92
CC(C)C=CC=CC1CC=CCC1c1ccccc1 ⇌ CC(C)C=CC=CC=Cc1ccccc1 + C=CC=C (1,3-butadiene)      reverse of the Diels-Alder reaction with 1,3-butadiene        133
CC(C)C=CC1C=CC(c2ccccc2)CC1 ⇌ CC(C)C=CC=CC=Cc1ccccc1 + C=C (ethylene)               reverse of the Diels-Alder reaction with ethylene             128
CC(C)C=CC=CC(Br)Cc1ccccc1 ⇌ CC(C)C=CC=CC=Cc1ccccc1 + Br (hydrogen bromide)          reverse of the addition of hydrogen bromide to the C=C bond   38
CCC=CC1C=CC(C)CC1 ⇌ CC=CC=CC=CCC + C=C (ethylene)                                   reverse of the Diels-Alder reaction with ethylene             139
CC=CCC(Cl)C=CCC ⇌ CC=CC=CC=CCC + Cl (hydrogen chloride)                             reverse of the addition of hydrogen chloride to the C=C bond  25
CC=CC=CC(Br)C(Br)CC ⇌ CC=CC=CC=CCC + BrBr (bromine)                                 reverse of the addition of bromine to the C=C bond            99
CCC=CC=CC(Br)C(C)Br ⇌ CC=CC=CC=CCC + BrBr (bromine)                                 reverse of the addition of bromine to the C=C bond            98
CC=CC(O)CC=CNC(C)=O ⇌ CC=CC=CC=CNC(C)=O + O (water)                                 reverse of the addition of water to the C=C bond              3
CC(=O)NC=CC1C=CC(C)CC1 ⇌ CC=CC=CC=CNC(C)=O + C=C (ethylene)                         reverse of the Diels-Alder reaction with ethylene             138
CC=CC=CC=CNC(=O)CCl + Cl (hydrogen chloride) ⇌ CC=CC=CC=CNC(C)=O + ClCl (chlorine)  reverse of the chlorination of a saturated carbon             108
CC=CCC(O)C=CNC(C)=O ⇌ CC=CC=CC=CNC(C)=O + O (water)                                 reverse of the addition of water to the C=C bond              4